Conformers, calculated (gas phase, atoms numbered as in the SMILES, hydrogens last, ±0.1 kcal/mol):

**FC(F)(F)O[C@@H]1CCCC[C@H]1OCC[C@@]12CCCC[C@@H]1NCC2**

conformer  shape                                                                                                                                                                                                               relative energy (kcal/mol)
1          F1-C2-O5-C6 -63°; C2-O5-C6-C7 -105°; C10-C11-O12-C13 -134°; C11-O12-C13-C14 82°; O12-C13-C14-C15 172°; O5 on C6 equatorial; O12 on C11 equatorial; C14 on C15 equatorial; C23 on C15 axial; N21 on C20 equatorial   0.00
2          F1-C2-O5-C6 -98°; C2-O5-C6-C7 -154°; C10-C11-O12-C13 -81°; C11-O12-C13-C14 -172°; O12-C13-C14-C15 -63°; O5 on C6 equatorial; O12 on C11 equatorial; C14 on C15 equatorial; C23 on C15 axial; N21 on C20 equatorial  1.24
3          F1-C2-O5-C6 58°; C2-O5-C6-C7 -99°; C10-C11-O12-C13 -161°; C11-O12-C13-C14 56°; O12-C13-C14-C15 72°; O5 on C6 equatorial; O12 on C11 equatorial; C14 on C15 equatorial; C23 on C15 axial; N21 on C20 equatorial      1.77
4          F1-C2-O5-C6 29°; C2-O5-C6-C7 -159°; C10-C11-O12-C13 -93°; C11-O12-C13-C14 179°; O12-C13-C14-C15 171°                                                                                                                2.66
5          F1-C2-O5-C6 -167°; C2-O5-C6-C7 79°; C10-C11-O12-C13 -81°; C11-O12-C13-C14 -169°; O12-C13-C14-C15 -62°; O5 on C6 equatorial; O12 on C11 equatorial; C14 on C15 equatorial; C23 on C15 axial; N21 on C20 equatorial   3.26

**CN(C)[C@@H]1CC[C@@H]1c1ccco1**

conformer  shape                               relative energy (kcal/mol)
1          C1-N2-C4-C5 177°; C6-C7-C8-C9 144°  0.00
2          C1-N2-C4-C5 -64°; C6-C7-C8-C9 -95°  0.03
3          C1-N2-C4-C5 52°; C6-C7-C8-C9 -7°    1.09
4          C1-N2-C4-C5 -65°; C6-C7-C8-C9 -22°  1.16

**CN(C)[C@@H]1CC[C@H]1c1ccco1**

conformer  shape                                 relative energy (kcal/mol)
1          C1-N2-C4-C5 -66°; C6-C7-C8-C9 -126°   0.00
2          C1-N2-C4-C5 -66°; C6-C7-C8-C9 48°     0.86
3          C1-N2-C4-C5 171°; C6-C7-C8-C9 97°     0.94
4          C1-N2-C4-C5 -173°; C6-C7-C8-C9 -128°  1.60
5          C1-N2-C4-C5 62°; C6-C7-C8-C9 14°      1.99

**CP(C)CC(=O)/C=C/[Si](C)(C)C**

conformer  shape                                                                      relative energy (kcal/mol)
1          C1-P2-C4-C5 -55°; P2-C4-C5-O6 85°; C4-C5-C7-C8 178°; C7-C8-Si9-C10 120°    0.00
2          C1-P2-C4-C5 -65°; P2-C4-C5-O6 99°; C4-C5-C7-C8 4°; C7-C8-Si9-C10 124°      0.05
3          C1-P2-C4-C5 -73°; P2-C4-C5-O6 102°; C4-C5-C7-C8 -179°; C7-C8-Si9-C10 121°  0.31
4          C1-P2-C4-C5 -169°; P2-C4-C5-O6 103°; C4-C5-C7-C8 176°; C7-C8-Si9-C10 117°  0.34

**CP(C)CC(=O)/C=C\[Si](C)(C)C**

conformer  shape                                                                      relative energy (kcal/mol)
1          C1-P2-C4-C5 41°; P2-C4-C5-O6 82°; C4-C5-C7-C8 171°; C7-C8-Si9-C10 -174°    0.00
2          C1-P2-C4-C5 49°; P2-C4-C5-O6 86°; C4-C5-C7-C8 172°; C7-C8-Si9-C10 -174°    0.03
3          C1-P2-C4-C5 168°; P2-C4-C5-O6 -107°; C4-C5-C7-C8 -169°; C7-C8-Si9-C10 58°  0.40
4          C1-P2-C4-C5 -68°; P2-C4-C5-O6 103°; C4-C5-C7-C8 -180°; C7-C8-Si9-C10 179°  0.42

**C#CCC[C@@H](O)[C@@H](O)[S@@](C)=O**

conformer  shape                                                                                                                                                        relative energy (kcal/mol)
1          C2-C3-C4-C5 67°; C3-C4-C5-O6 67°; C4-C5-O6-H18 68°; C4-C5-C7-O8 -174°; C5-C7-O8-H20 32°; hydrogen bond O6-H···O11 1.93 Å; hydrogen bond O8-H···O6 2.09 Å     0.00
2          C2-C3-C4-C5 75°; C3-C4-C5-O6 166°; C4-C5-O6-H18 73°; C4-C5-C7-O8 -176°; C5-C7-O8-H20 35°; hydrogen bond O6-H···O11 1.89 Å; hydrogen bond O8-H···O6 2.10 Å    1.25
3          C2-C3-C4-C5 -59°; C3-C4-C5-O6 78°; C4-C5-O6-H18 -53°; C4-C5-C7-O8 63°; C5-C7-O8-H20 151°; hydrogen bond O8-H···O11 1.93 Å                                    1.40
4          C2-C3-C4-C5 -173°; C3-C4-C5-O6 178°; C4-C5-O6-H18 68°; C4-C5-C7-O8 -173°; C5-C7-O8-H20 33°; hydrogen bond O6-H···O11 1.94 Å; hydrogen bond O8-H···O6 2.07 Å  1.65
5          C2-C3-C4-C5 64°; C3-C4-C5-O6 63°; C4-C5-O6-H18 -180°; C4-C5-C7-O8 176°; C5-C7-O8-H20 108°; hydrogen bond O8-H···O11 1.78 Å                                   2.20